Calculated electron affinities of radicals (isolated molecules, 298.15 K, machine-learned potential, ±0.02 eV)

radical: anion; electron affinity (eV)
C[N]c1cccc([N+](=O)[O-])c1: C[N-]c1cccc([N+](=O)[O-])c1; 2.250
CN[C](C(=O)O)c1ccc(N)cc1: CN[C-](C(=O)O)c1ccc(N)cc1; 1.514
CNC(C(=O)O)c1ccc([NH])cc1: CNC(C(=O)O)c1ccc([NH-])cc1; 2.014
CC(C)CC=CC(=O)[CH]Cl: CC(C)CC=CC(=O)[CH-]Cl; 2.064
[CH2]C(=O)C1CCCC(C(C)C)O1: [CH2-]C(=O)C1CCCC(C(C)C)O1; 1.914
CSC[N]c1cccc(N(C)C)c1: CSC[N-]c1cccc(N(C)C)c1; 1.936
[CH2]S(=O)C1C(=O)NC1CN: [CH2-]S(=O)C1C(=O)NC1CN; 2.108
CS(=O)[C]1C(=O)NC1CN: CS(=O)[C-]1C(=O)NC1CN; 2.676
CS(=O)C1C(=O)[N]C1CN: CS(=O)C1C(=O)[N-]C1CN; 3.449
CS(=O)C1C(=O)NC1C[NH]: CS(=O)C1C(=O)NC1C[NH-]; 1.636
[O]C(=O)c1nc(Br)co1: O=C([O-])c1nc(Br)co1; 4.158
[CH2]C(=O)OC(O)S: [CH2-]C(=O)OC(O)S; 2.478
CC(=O)OC([O])S: CC(=O)OC([O-])S; 3.350
CC(=O)OC(O)[S]: CC(=O)OC(O)[S-]; 2.816
[O]B(O)CCCF: [O-]B(O)CCCF; 3.269
COC(=O)[C]1CCN(CN)CC1: COC(=O)[C-]1CCN(CN)CC1; 1.603
COC(=O)C1CCN(C[NH])CC1: COC(=O)C1CCN(C[NH-])CC1; 1.182
C=CC[N]C=CC#N: C=CC[N-]C=CC#N; 2.457